## Calculated electron affinities of radicals (isolated molecules, 298.15 K, ±0.5 kcal/mol)

{"radical": "CC1([N]O)CC1", "anion": "CC1([N-]O)CC1", "electron_affinity_kcal_per_mol": 8.8}
{"radical": "CC1(N[O])CC1", "anion": "CC1(N[O-])CC1", "electron_affinity_kcal_per_mol": 10.8}
{"radical": "CN(C)c1cccc(C[NH])n1", "anion": "CN(C)c1cccc(C[NH-])n1", "electron_affinity_kcal_per_mol": 20.9}
{"radical": "CSc1nc2ccc([NH])cc2[nH]1", "anion": "CSc1nc2ccc([NH-])cc2[nH]1", "electron_affinity_kcal_per_mol": 36.5}
{"radical": "CN(C)[N]C(=O)Nc1ccc(Cl)cc1", "anion": "CN(C)[N-]C(=O)Nc1ccc(Cl)cc1", "electron_affinity_kcal_per_mol": 48.2}
{"radical": "CC(=O)N[N]C(=O)NC1CO1", "anion": "CC(=O)N[N-]C(=O)NC1CO1", "electron_affinity_kcal_per_mol": 54.5}
{"radical": "[CH2]C(=O)Nc1cc(Br)cc(C=O)c1", "anion": "[CH2-]C(=O)Nc1cc(Br)cc(C=O)c1", "electron_affinity_kcal_per_mol": 55.3}
{"radical": "[CH2]C(=O)NNC(=O)NC1CO1", "anion": "[CH2-]C(=O)NNC(=O)NC1CO1", "electron_affinity_kcal_per_mol": 56.5}
{"radical": "C#Cc1csc(C([CH2])=O)n1", "anion": "C#Cc1csc(C([CH2-])=O)n1", "electron_affinity_kcal_per_mol": 56.8}
{"radical": "N#Cc1ccc(C[O])cc1", "anion": "N#Cc1ccc(C[O-])cc1", "electron_affinity_kcal_per_mol": 60.4}
{"radical": "CSC1=Nc2ccc(N)cc2[N]1", "anion": "CSc1nc2ccc(N)cc2[n-]1", "electron_affinity_kcal_per_mol": 61.8}
{"radical": "CN(C)C(CN)(C[O])C(C)(C)c1oc(C#N)nc1F", "anion": "CN(C)C(CN)(C[O-])C(C)(C)c1oc(C#N)nc1F", "electron_affinity_kcal_per_mol": 62.4}
{"radical": "CC(=O)[N]NC(=O)NC1CO1", "anion": "CC(=O)[N-]NC(=O)NC1CO1", "electron_affinity_kcal_per_mol": 63.5}
{"radical": "CN(C)NC(=O)[N]c1ccc(Cl)cc1", "anion": "CN(C)NC(=O)[N-]c1ccc(Cl)cc1", "electron_affinity_kcal_per_mol": 65.1}
{"radical": "CC(=O)NNC(=O)[N]C1CO1", "anion": "CC(=O)NNC(=O)[N-]C1CO1", "electron_affinity_kcal_per_mol": 74.2}
{"radical": "CC(=O)[N]c1cc(Br)cc(C=O)c1", "anion": "CC(=O)[N-]c1cc(Br)cc(C=O)c1", "electron_affinity_kcal_per_mol": 76.4}
{"radical": "[C]#Cc1csc(C(C)=O)n1", "anion": "[C-]#Cc1csc(C(C)=O)n1", "electron_affinity_kcal_per_mol": 81.1}
{"radical": "C#Cc1c(C([O])=O)cccc1C(F)(F)F", "anion": "C#Cc1c(C(=O)[O-])cccc1C(F)(F)F", "electron_affinity_kcal_per_mol": 88.5}
{"radical": "[C]#Cc1c(C(=O)O)cccc1C(F)(F)F", "anion": "[C-]#Cc1c(C(=O)O)cccc1C(F)(F)F", "electron_affinity_kcal_per_mol": 101.7}
{"radical": "CP(C)OB(OC([O])=O)c1nnc(C(=O)O)n1[Si](C)(C)CNO", "anion": "CP(C)OB(OC(=O)[O-])c1nnc(C(=O)O)n1[Si](C)(C)CNO", "electron_affinity_kcal_per_mol": 107.0}